**Interaction energies, computed (isolated molecules, molecules kept rigid in the shapes that they have in contact, zero with the same shapes far apart, machine-learned potential, ±0.1 kcal/mol)**

CO[SiH2]F and FC(F)F (fluoroform), Si···F:

| distance (Å) | interaction energy (kcal/mol) |
| --- | --- |
| 3.09 | -1.3 |
| 3.29 | -3.1 |
| 3.49 | -3.6 |
| 3.69 | -3.3 |
| 3.89 | -2.9 |
| 4.19 | -2.2 |
| 4.49 | -1.6 |
| 4.99 | -0.9 |
| 5.49 | -0.6 |
| 6.49 | -0.2 |
| 7.49 | -0.1 |
| 9.49 | 0.0 |

Nc1ccno1 and CSC (dimethyl sulfide), H···S:

| distance (Å) | interaction energy (kcal/mol) |
| --- | --- |
| 2.06 | -3.6 |
| 2.26 | -6.7 |
| 2.46 | -7.4 |
| 2.66 | -7.0 |
| 2.86 | -6.1 |
| 3.16 | -4.8 |
| 3.46 | -3.6 |
| 3.96 | -2.2 |
| 4.46 | -1.4 |
| 5.46 | -0.7 |
| 6.46 | -0.4 |
| 8.46 | -0.1 |

C[C@@H](F)C(F)F and Nc1ccccc1 (aniline), C···C:

| distance (Å) | interaction energy (kcal/mol) |
| --- | --- |
| 3.27 | -3.1 |
| 3.47 | -5.1 |
| 3.67 | -5.6 |
| 3.87 | -5.3 |
| 4.07 | -4.7 |
| 4.37 | -3.7 |
| 4.67 | -2.8 |
| 5.17 | -1.8 |
| 5.67 | -1.1 |
| 6.67 | -0.5 |
| 7.67 | -0.2 |
| 9.67 | -0.1 |